Conformers, computed (isolated molecules, atoms numbered as in the SMILES, hydrogens last, from a machine-learned potential, ±0.004 eV):

C=CO[C@H](/C=C/CO)OC

conformer	shape	energy above the lowest (eV)
1	C1-C2-O3-C4 -175°; C2-O3-C4-C5 61°; O3-C4-C5-C6 -132°; C5-C6-C7-O8 -6°; C6-C7-O8-H19 -62°	0.000
2	C1-C2-O3-C4 -179°; C2-O3-C4-C5 63°; O3-C4-C5-C6 -132°; C5-C6-C7-O8 122°; C6-C7-O8-H19 -58°	0.011
3	C1-C2-O3-C4 177°; C2-O3-C4-C5 62°; O3-C4-C5-C6 -132°; C5-C6-C7-O8 0°; C6-C7-O8-H19 -177°	0.020
4	C1-C2-O3-C4 -8°; C2-O3-C4-C5 -166°; O3-C4-C5-C6 -145°; C5-C6-C7-O8 -119°; C6-C7-O8-H19 59°	0.032
5	C1-C2-O3-C4 14°; C2-O3-C4-C5 -88°; O3-C4-C5-C6 1°; C5-C6-C7-O8 4°; C6-C7-O8-H19 61°	0.038

C=CO[C@H](/C=C\CO)OC

conformer	shape	energy above the lowest (eV)
1	C1-C2-O3-C4 -170°; C2-O3-C4-C5 63°; O3-C4-C5-C6 173°; C5-C6-C7-O8 -2°; C6-C7-O8-H19 51°; hydrogen bond O8-H···O9 1.92 Å	0.000
2	C1-C2-O3-C4 171°; C2-O3-C4-C5 61°; O3-C4-C5-C6 -135°; C5-C6-C7-O8 70°; C6-C7-O8-H19 -69°; hydrogen bond O8-H···O9 1.99 Å	0.015
3	C1-C2-O3-C4 6°; C2-O3-C4-C5 62°; O3-C4-C5-C6 178°; C5-C6-C7-O8 86°; C6-C7-O8-H19 -61°; hydrogen bond O8-H···O9 2.10 Å	0.018
4	C1-C2-O3-C4 -9°; C2-O3-C4-C5 -166°; O3-C4-C5-C6 6°; C5-C6-C7-O8 -70°; C6-C7-O8-H19 68°	0.048
5	C1-C2-O3-C4 1°; C2-O3-C4-C5 61°; O3-C4-C5-C6 41°; C5-C6-C7-O8 -104°; C6-C7-O8-H19 53°	0.053

CP(C)c1ccn(C(=O)O)n1

conformer	shape	energy above the lowest (eV)
1	C1-P2-C4-C5 167°; C6-N7-C8-O9 0°; N7-C8-O10-H20 0°; hydrogen bond O10-H···N11 1.97 Å	0.000
2	C1-P2-C4-C5 -129°; C6-N7-C8-O9 0°; N7-C8-O10-H20 0°; hydrogen bond O10-H···N11 1.96 Å	0.018
3	C1-P2-C4-C5 81°; C6-N7-C8-O9 0°; N7-C8-O10-H20 180°	0.154
4	C1-P2-C4-C5 -130°; C6-N7-C8-O9 0°; N7-C8-O10-H20 180°	0.166
5	C1-P2-C4-C5 -74°; C6-N7-C8-O9 180°; N7-C8-O10-H20 180°	0.206